Tautomers, computed (gas phase, 298.15 K, ±1.7 kJ/mol)

tautomer A: tautomer B, ΔH (A to B) (kJ/mol), ΔG (A to B) (kJ/mol), B at equilibrium (%)
- NC1CC=C(O)O1: NC1CCC(=O)O1, -103, -101, >99
- NCC1=C(O)OC(F)C1: NCC1CC(F)OC1=O, -89, -90, >99
- NCC1CC(N)=C(O)O1: NCC1CC(N)C(=O)O1, -107, -103, >99
- NCC1C=C(N)C(O)O1: NCC1CC(N)C(=O)O1, -70, -75, >99
- N=C1CC(CN)OC1O: NCC1CC(N)C(=O)O1, -73, -77, >99
- NCC1CC(O)=C(O)O1: NCC1CC(O)C(=O)O1, -117, -113, >99
- NCC1C=C(O)C(O)O1: NCC1CC(O)C(=O)O1, -87, -88, >99
- NCC1CC(=O)C(O)O1: NCC1CC(O)C(=O)O1, -51, -54, >99